**Reaction thermochemistry (computed, isolated molecules, 298.15 K, from a machine-learned potential, ±4 kJ/mol)**

reaction	type	ΔH (kJ/mol)	ΔG (kJ/mol)
CC(=O)Oc1cc(CO)nc(C2CC2)c1 + O (water) ⇌ CC(=O)O (acetic acid) + OCc1cc(O)cc(C2CC2)n1	hydrolysis of the C(=O)-O bond	-15	-21